A distorted molecule, calculated positions (Å) and forces (kcal/mol/Å, ±0.2). Atoms in the order of the SMILES, hydrogens last

O=C1C[C@H](B(O)O)CO1

Energy above the relaxed shape: 12.5 kcal/mol

atom  x (Å)   y (Å)   z (Å)   Fx (kcal/mol/Å)  Fy (kcal/mol/Å)  Fz (kcal/mol/Å)
O1    -0.796  -0.539  3.247   -66.4            -70.4            208.5
C2    -0.468  -0.176  2.261   81.7             85.5             -259.7
C3    -0.489  -0.874  0.846   -4.4             -1.5             17.7
C4    -0.342  0.252   -0.179  -1.3             -1.9             7.3
B5    0.249   -0.127  -1.590  -0.5             -1.1             1.3
O6    1.096   0.750   -2.189  0.3              0.2              -0.8
O7    -0.054  -1.284  -2.248  0.6              0.2              -1.2
C8    0.484   1.262   0.616   -4.5             -7.7             10.0
O9    0.093   1.086   1.991   -4.2             -1.7             18.5
H10   -1.406  -1.452  0.782   -0.7             -1.5             -2.6
H11   0.356   -1.567  0.824   -0.1             -0.1             0.4
H12   -1.334  0.689   -0.337  -0.1             0.2              -0.1
H13   1.384   0.446   -3.052  -0.1             0.0              0.4
H14   -0.650  -1.859  -1.769  -0.2             -0.2             0.6
H15   0.291   2.295   0.347   -0.5             -0.1             0.3
H16   1.554   1.067   0.537   0.3              -0.2             -0.5